Geometry and vibrations, calculated (isolated molecules, Å, at the energy minimum)

N#CC(=N)C[SiH3], C3H6N2Si:

Harmonic vibrations (cm^-1): 51, 110, 138, 196, 292, 415, 522, 555, 594, 631, 773, 784, 879, 932, 939, 962, 969, 1078, 1174, 1195, 1366, 1450, 1656, 2264, 2268, 2272, 2277, 3057, 3125, 3476
Zero-point energy: 217.7 kJ/mol
Entropy at 298.15 K (vibrations below 60 cm^-1 counted as 60): 358.6 J/(mol K)
Rotational constants (GHz): 4.316, 1.900, 1.477

12
N#CC(=N)C[SiH3] C3H6N2Si
N -0.322 -2.834 -0.834
C 0.130 -1.769 -0.772
C 0.711 -0.434 -0.696
N 1.972 -0.251 -0.737
C -0.247 0.695 -0.528
Si -0.849 0.858 1.256
H 2.469 -1.135 -0.827
H 0.259 1.617 -0.812
H -1.117 0.551 -1.172
H 0.305 1.142 2.126
H -1.822 1.963 1.323
H -1.489 -0.402 1.673

CC(=O)[C@@H]1CC[C@@H](C(C)(C)C)C1=O, C11H18O2:

Harmonic vibrations (cm^-1): 23, 59, 85, 130, 134, 158, 205, 231, 253, 262, 272, 286, 317, 320, 365, 375, 401, 448, 483, 527, 570, 577, 600, 716, 736, 800, 865, 891, 931, 952, 953, 962, 964, 980, 1010, 1020, 1033, 1048, 1078, 1128, 1136, 1161, 1182, 1209, 1235, 1252, 1268, 1294, 1309, 1321, 1324, 1357, 1368, 1397, 1401, 1402, 1429, 1475, 1486, 1486, 1493, 1499, 1502, 1512, 1516, 1516, 1530, 1766, 1786, 2975, 3025, 3028, 3034, 3040, 3044, 3047, 3069, 3095, 3100, 3103, 3110, 3114, 3118, 3124, 3126, 3142, 3166
Zero-point energy: 713.1 kJ/mol
Entropy at 298.15 K (vibrations below 60 cm^-1 counted as 60): 486.9 J/(mol K)
Rotational constants (GHz): 1.517, 0.502, 0.442

31
CC(=O)[C@@H]1CC[C@@H](C(C)(C)C)C1=O C11H18O2
C -2.091 3.434 0.689
C -0.647 3.033 0.601
O 0.209 3.756 0.141
C -0.309 1.632 1.095
C 1.166 1.380 1.379
C 1.400 -0.077 0.969
C 0.551 -0.248 -0.294
C 0.286 -1.681 -0.791
C -0.330 -1.638 -2.190
C 1.621 -2.423 -0.872
C -0.648 -2.434 0.155
C -0.680 0.598 0.014
O -1.780 0.493 -0.473
H -2.376 3.511 1.739
H -2.708 2.656 0.239
H -2.244 4.388 0.194
H -0.945 1.402 1.954
H 1.429 1.576 2.416
H 1.756 2.048 0.751
H 2.451 -0.292 0.796
H 1.045 -0.753 1.750
H 1.060 0.301 -1.100
H -0.484 -2.653 -2.558
H 0.335 -1.126 -2.888
H -1.287 -1.122 -2.184
H 1.468 -3.413 -1.303
H 2.072 -2.551 0.112
H 2.329 -1.886 -1.506
H -0.782 -3.457 -0.200
H -0.239 -2.489 1.165
H -1.629 -1.963 0.201

C=CCC(=O)C(=O)CNC(C)=O, C8H11NO3:

Harmonic vibrations (cm^-1): 17, 41, 44, 52, 73, 76, 99, 179, 192, 221, 259, 326, 385, 411, 447, 462, 529, 564, 620, 638, 641, 732, 803, 908, 946, 954, 981, 991, 1009, 1016, 1021, 1062, 1116, 1183, 1218, 1227, 1265, 1285, 1316, 1326, 1394, 1414, 1452, 1474, 1475, 1481, 1496, 1550, 1686, 1745, 1765, 1771, 3044, 3060, 3072, 3079, 3143, 3144, 3149, 3151, 3169, 3244, 3637
Zero-point energy: 479.9 kJ/mol
Entropy at 298.15 K (vibrations below 60 cm^-1 counted as 60): 498.2 J/(mol K)
Rotational constants (GHz): 1.912, 0.413, 0.374

23
C=CCC(=O)C(=O)CNC(C)=O C8H11NO3
C 0.062 3.330 1.588
C -1.115 2.734 1.767
C -2.005 2.286 0.637
C -1.878 0.790 0.515
O -2.631 -0.008 1.023
C -0.672 0.268 -0.280
O -0.048 1.006 -1.009
C -0.353 -1.189 -0.112
N 0.783 -1.527 -0.918
C 1.328 -2.769 -0.862
C 2.524 -3.001 -1.750
O 0.867 -3.637 -0.142
H 0.675 3.614 2.430
H 0.434 3.549 0.597
H -1.463 2.507 2.767
H -3.048 2.516 0.845
H -1.690 2.753 -0.293
H -0.173 -1.395 0.947
H -1.236 -1.777 -0.373
H 1.183 -0.800 -1.486
H 3.340 -3.380 -1.141
H 2.267 -3.767 -2.478
H 2.846 -2.103 -2.273

O=C(O)c1cc(O)cc([N+](=O)[O-])c1, C7H5NO5:

Harmonic vibrations (cm^-1): 44, 54, 126, 144, 190, 229, 242, 348, 354, 360, 434, 465, 467, 545, 558, 603, 616, 660, 676, 757, 788, 790, 911, 925, 925, 931, 984, 1016, 1105, 1128, 1192, 1198, 1292, 1311, 1367, 1381, 1410, 1486, 1525, 1601, 1650, 1674, 1802, 3190, 3240, 3258, 3778, 3839
Zero-point energy: 320.4 kJ/mol
Entropy at 298.15 K (vibrations below 60 cm^-1 counted as 60): 434.2 J/(mol K)
Rotational constants (GHz): 1.098, 0.606, 0.391

18
O=C(O)c1cc(O)cc([N+](=O)[O-])c1 C7H5NO5
O 2.897 -1.085 -1.331
C 1.716 -0.958 -1.528
O 1.118 -1.339 -2.670
C 0.764 -0.371 -0.549
C 1.283 0.046 0.675
C 0.443 0.604 1.630
O 0.885 1.030 2.839
C -0.917 0.748 1.368
C -1.395 0.320 0.143
N -2.834 0.471 -0.130
O -3.241 0.097 -1.219
O -3.527 0.959 0.749
C -0.590 -0.240 -0.835
H 1.813 -1.701 -3.232
H 2.343 -0.075 0.858
H 1.830 0.875 2.907
H -1.580 1.178 2.102
H -1.007 -0.559 -1.775

C=Cc1cccnc1CC, C9H11N:

Harmonic vibrations (cm^-1): 68, 90, 113, 174, 228, 261, 312, 366, 426, 484, 529, 566, 602, 675, 735, 791, 797, 828, 851, 935, 965, 992, 996, 1020, 1039, 1053, 1088, 1101, 1138, 1185, 1256, 1263, 1290, 1326, 1332, 1362, 1410, 1444, 1478, 1492, 1498, 1505, 1517, 1611, 1633, 1677, 3038, 3065, 3104, 3120, 3128, 3150, 3173, 3173, 3186, 3210, 3244
Zero-point energy: 467.1 kJ/mol
Entropy at 298.15 K (vibrations below 60 cm^-1 counted as 60): 398.9 J/(mol K)
Rotational constants (GHz): 1.504, 1.476, 0.797

21
C=Cc1cccnc1CC C9H11N
C -0.750 0.178 2.879
C -0.733 0.397 1.561
C 0.295 -0.116 0.643
C 1.606 -0.319 1.073
C 2.553 -0.804 0.187
C 2.157 -1.061 -1.119
N 0.912 -0.872 -1.558
C -0.005 -0.413 -0.699
C -1.379 -0.207 -1.274
C -1.539 1.200 -1.848
H -1.525 0.601 3.501
H -0.004 -0.436 3.364
H -1.527 0.991 1.126
H 1.879 -0.076 2.091
H 3.576 -0.966 0.492
H 2.866 -1.431 -1.848
H -2.141 -0.394 -0.518
H -1.513 -0.940 -2.067
H -0.797 1.374 -2.626
H -2.530 1.333 -2.282
H -1.401 1.960 -1.078

C=CC[C@@H](C=C)C[C@@H](Br)C=C, C10H15Br:

Harmonic vibrations (cm^-1): 28, 58, 72, 79, 86, 91, 139, 187, 245, 261, 287, 306, 328, 386, 421, 467, 514, 613, 640, 697, 769, 842, 866, 920, 937, 938, 943, 949, 972, 1014, 1019, 1023, 1047, 1050, 1106, 1118, 1132, 1183, 1217, 1241, 1266, 1291, 1308, 1319, 1326, 1330, 1352, 1370, 1377, 1459, 1463, 1464, 1489, 1492, 1686, 1690, 1696, 3023, 3030, 3040, 3072, 3091, 3121, 3125, 3136, 3143, 3145, 3146, 3160, 3234, 3236, 3242
Zero-point energy: 583.2 kJ/mol
Entropy at 298.15 K (vibrations below 60 cm^-1 counted as 60): 492.7 J/(mol K)
Rotational constants (GHz): 0.889, 0.444, 0.355

26
C=CC[C@@H](C=C)C[C@@H](Br)C=C C10H15Br
C -1.019 -3.018 -1.818
C -1.370 -2.166 -0.856
C -0.571 -1.896 0.379
C -0.115 -0.431 0.490
C 0.495 -0.182 1.836
C 0.013 0.665 2.745
C 0.877 -0.097 -0.630
C 1.263 1.372 -0.638
Br 2.669 1.633 -1.994
C 0.135 2.285 -0.961
C -0.245 3.284 -0.166
H -1.641 -3.172 -2.688
H -0.101 -3.587 -1.756
H -2.297 -1.610 -0.956
H 0.303 -2.552 0.408
H -1.177 -2.126 1.259
H -0.995 0.213 0.388
H 1.393 -0.752 2.063
H 0.491 0.795 3.705
H -0.876 1.249 2.546
H 1.778 -0.703 -0.505
H 0.447 -0.361 -1.597
H 1.735 1.664 0.296
H -0.389 2.087 -1.889
H 0.277 3.489 0.760
H -1.080 3.919 -0.421